Heats of reaction, computed (gas phase, 298.15 K, machine-learned potential, ±0.03 eV):

| reaction | type | ΔH (eV) |
| --- | --- | --- |
| C=CCC(N)Cc1ccccc1 + hydrogen bromide, Br ⇌ CC(Br)CC(N)Cc1ccccc1 | addition of hydrogen bromide to the C=C bond | -0.810 |
| COC(=O)c1ccc(O)nn1 + chlorine, ClCl ⇌ COC(=O)c1nnc(O)cc1Cl + hydrogen chloride, Cl | chlorination of the aromatic ring | -1.018 |
| C#CC(O)CC(C)=O + methane, C ⇌ C#CC(C)O + acetone, CC(C)=O | exchange of groups with methane | 0.144 |
| C#CCC(C=C)OC(=O)COC(F)(F)F + bromine, BrBr ⇌ C#CCC(OC(=O)COC(F)(F)F)C(Br)CBr | addition of bromine to the C=C bond | -1.264 |